# Conformers, computed (isolated molecules, atoms numbered as in the SMILES, hydrogens last, ±0.1 kcal/mol)

## NCC[C@@H](Cl)CO

conformer	shape	relative energy (kcal/mol)
1	H8-N1-C2-C3 63°; N1-C2-C3-C4 78°; C2-C3-C4-Cl5 172°; C3-C4-C6-O7 73°; C4-C6-O7-H17 -69°; hydrogen bond O7-H···N1 1.84 Å	0.00
2	H8-N1-C2-C3 75°; N1-C2-C3-C4 62°; C2-C3-C4-Cl5 67°; C3-C4-C6-O7 178°; C4-C6-O7-H17 56°	1.69
3	H8-N1-C2-C3 74°; N1-C2-C3-C4 62°; C2-C3-C4-Cl5 68°; C3-C4-C6-O7 -58°; C4-C6-O7-H17 -61°	1.71
4	H8-N1-C2-C3 -175°; N1-C2-C3-C4 -52°; C2-C3-C4-Cl5 -169°; C3-C4-C6-O7 84°; C4-C6-O7-H17 -26°; hydrogen bond O7-H···N1 1.91 Å	2.39
5	H8-N1-C2-C3 177°; N1-C2-C3-C4 -55°; C2-C3-C4-Cl5 179°; C3-C4-C6-O7 -179°; C4-C6-O7-H17 56°	2.67

17
NCC[C@@H](Cl)CO conformer 1, 0.00 kcal/mol
N 1.6043 -0.9231 -0.2876
C 0.7652 -0.9064 0.9173
C 0.0205 0.4164 1.0666
C -1.2114 0.5960 0.1876
Cl -2.0230 2.1166 0.7110
C -0.9733 0.7101 -1.3135
O -0.6189 -0.5232 -1.8856
H 2.3162 -0.2066 -0.2223
H 2.0893 -1.8072 -0.3670
H 1.3502 -1.0718 1.8258
H 0.0514 -1.7268 0.8359
H 0.7079 1.2479 0.8856
H -0.3044 0.5047 2.1033
H -1.9287 -0.2022 0.3718
H -0.2168 1.4824 -1.4950
H -1.8981 1.0325 -1.7865
H 0.2696 -0.7395 -1.5474

17
NCC[C@@H](Cl)CO conformer 2, 1.69 kcal/mol
N -1.7669 1.4782 0.5463
C -1.8262 0.1354 -0.0278
C -0.4962 -0.2130 -0.6769
C 0.6646 -0.2421 0.2960
Cl 0.4592 -1.6171 1.4502
C 1.9968 -0.4163 -0.4019
O 3.0940 -0.4011 0.4803
H -1.8125 2.1771 -0.1835
H -2.5559 1.6415 1.1554
H -2.0247 -0.5682 0.7797
H -2.6225 0.0126 -0.7688
H -0.5694 -1.1762 -1.1851
H -0.2650 0.5394 -1.4386
H 0.6691 0.6490 0.9178
H 2.1371 0.4265 -1.0791
H 1.9745 -1.3351 -0.9972
H 2.9440 -1.0906 1.1332

17
NCC[C@@H](Cl)CO conformer 3, 1.71 kcal/mol
N 2.0763 1.1582 -0.2916
C 1.6293 0.1667 0.6875
C 0.1110 0.1079 0.7116
C -0.4900 -0.3250 -0.6106
Cl -0.0833 -2.0595 -0.9231
C -1.9982 -0.1855 -0.6677
O -2.6594 -0.9102 0.3463
H 1.9266 2.0935 0.0637
H 3.0677 1.0685 -0.4636
H 2.0214 -0.8040 0.3856
H 1.9931 0.3630 1.7008
H -0.2348 -0.5544 1.5041
H -0.2826 1.1052 0.9343
H -0.0316 0.2266 -1.4283
H -2.3538 -0.4765 -1.6589
H -2.2488 0.8635 -0.5074
H -2.4431 -1.8380 0.2174

17
NCC[C@@H](Cl)CO conformer 4, 2.39 kcal/mol
N -0.9924 1.5704 0.1755
C -0.4053 0.6678 1.1711
C 0.9395 0.1322 0.7011
C 0.9319 -0.4899 -0.6931
Cl 2.5000 -1.3420 -0.9075
C -0.2057 -1.4705 -0.9493
O -1.3925 -0.8107 -1.3348
H -1.8443 1.9847 0.5291
H -0.3594 2.3329 -0.0300
H -1.1023 -0.1595 1.3094
H -0.2641 1.1397 2.1472
H 1.2700 -0.6266 1.4112
H 1.6864 0.9287 0.7224
H 0.9099 0.2719 -1.4692
H -0.3631 -2.0800 -0.0510
H 0.0749 -2.1398 -1.7596
H -1.3832 0.0908 -0.9725

## N[C@@H]1C[C@@H](NO)CC[C@@]1(CO)C(=O)O

conformer	shape	relative energy (kcal/mol)
1	H15-N1-C2-C3 -163°; C3-C4-N5-O6 -167°; C4-N5-O6-H22 -127°; C8-C9-C10-O11 176°; C9-C10-O11-H29 49°; N1 on C2 equatorial; N5 on C4 axial; C10 on C9 axial; C12 on C9 equatorial; hydrogen bond O11-H···N1 1.90 Å; hydrogen bond O14-H···O11 1.71 Å	0.00
2	H15-N1-C2-C3 -45°; C3-C4-N5-O6 -50°; C4-N5-O6-H22 -125°; C8-C9-C10-O11 175°; C9-C10-O11-H29 50°; N1 on C2 equatorial; N5 on C4 axial; C10 on C9 axial; C12 on C9 equatorial; hydrogen bond O11-H···N1 1.90 Å; hydrogen bond O14-H···O11 1.71 Å	0.18
3	H15-N1-C2-C3 -162°; C3-C4-N5-O6 -179°; C4-N5-O6-H22 124°; C8-C9-C10-O11 174°; C9-C10-O11-H29 51°; N1 on C2 equatorial; N5 on C4 axial; C10 on C9 axial; C12 on C9 equatorial; hydrogen bond O11-H···N1 1.91 Å; hydrogen bond O14-H···O11 1.71 Å	0.38
4	H15-N1-C2-C3 -46°; C3-C4-N5-O6 -166°; C4-N5-O6-H22 -126°; C8-C9-C10-O11 39°; C9-C10-O11-H29 62°; N1 on C2 equatorial; N5 on C4 axial; C10 on C9 axial; C12 on C9 equatorial	2.60
5	H15-N1-C2-C3 -42°; C3-C4-N5-O6 -165°; C4-N5-O6-H22 -125°; C8-C9-C10-O11 -175°; C9-C10-O11-H29 -168°; N1 on C2 axial; N5 on C4 equatorial; C10 on C9 equatorial; C12 on C9 axial	3.15

## N[C@@H]1C[C@@H](NO)CC[C@]1(CO)C(=O)O

conformer	shape	relative energy (kcal/mol)
1	H15-N1-C2-C3 36°; C3-C4-N5-O6 -74°; C4-N5-O6-H22 127°; C8-C9-C10-O11 -174°; C9-C10-O11-H29 73°; N1 on C2 axial; N5 on C4 equatorial; C10 on C9 axial; C12 on C9 equatorial; hydrogen bond O11-H···O13 2.18 Å; hydrogen bond O14-H···N1 1.67 Å	0.00
2	H15-N1-C2-C3 -79°; C3-C4-N5-O6 179°; C4-N5-O6-H22 127°; C8-C9-C10-O11 -174°; C9-C10-O11-H29 73°; N1 on C2 axial; N5 on C4 equatorial; C10 on C9 axial; C12 on C9 equatorial; hydrogen bond O11-H···O13 2.18 Å; hydrogen bond O14-H···N1 1.68 Å	0.56
3	H15-N1-C2-C3 -78°; C3-C4-N5-O6 54°; C4-N5-O6-H22 125°; C8-C9-C10-O11 -174°; C9-C10-O11-H29 73°; N1 on C2 axial; N5 on C4 equatorial; C10 on C9 axial; C12 on C9 equatorial; hydrogen bond O11-H···O13 2.19 Å; hydrogen bond O14-H···N1 1.68 Å	0.85
4	H15-N1-C2-C3 -56°; C3-C4-N5-O6 -50°; C4-N5-O6-H22 -125°; C8-C9-C10-O11 78°; C9-C10-O11-H29 73°; N1 on C2 equatorial; N5 on C4 axial; C10 on C9 equatorial; C12 on C9 axial; hydrogen bond O11-H···N1 2.28 Å	2.74
5	H15-N1-C2-C3 51°; C3-C4-N5-O6 53°; C4-N5-O6-H22 124°; C8-C9-C10-O11 -176°; C9-C10-O11-H29 -51°; hydrogen bond O11-H···N1 1.89 Å; hydrogen bond O14-H···O11 1.70 Å	2.88

## N[C@@H]1C[C@H](NO)CC[C@]1(CO)C(=O)O

conformer	shape	relative energy (kcal/mol)
1	H15-N1-C2-C3 -51°; C3-C4-N5-O6 166°; C4-N5-O6-H22 124°; C8-C9-C10-O11 -179°; C9-C10-O11-H29 73°; N1 on C2 equatorial; N5 on C4 equatorial; C10 on C9 equatorial; C12 on C9 axial; hydrogen bond N1-H···O11 2.19 Å; hydrogen bond O14-H···N1 1.70 Å	0.00
2	H15-N1-C2-C3 -42°; C3-C4-N5-O6 54°; C4-N5-O6-H22 125°; C8-C9-C10-O11 72°; C9-C10-O11-H29 -166°; N1 on C2 equatorial; N5 on C4 equatorial; C10 on C9 equatorial; C12 on C9 axial; hydrogen bond O14-H···N1 1.73 Å	1.22
3	H15-N1-C2-C3 -66°; C3-C4-N5-O6 55°; C4-N5-O6-H22 126°; C8-C9-C10-O11 -171°; C9-C10-O11-H29 -52°; N1 on C2 equatorial; N5 on C4 equatorial; C10 on C9 equatorial; C12 on C9 axial; hydrogen bond O11-H···N1 1.96 Å	1.77
4	H15-N1-C2-C3 -2°; C3-C4-N5-O6 42°; C4-N5-O6-H22 129°; C8-C9-C10-O11 -51°; C9-C10-O11-H29 -63°; N1 on C2 axial; N5 on C4 axial; C10 on C9 axial; C12 on C9 equatorial; hydrogen bond N1-H···O6 2.09 Å; hydrogen bond O11-H···O13 1.99 Å; hydrogen bond O14-H···N1 1.73 Å	3.76
5	H15-N1-C2-C3 -66°; C3-C4-N5-O6 72°; C4-N5-O6-H22 -125°; C8-C9-C10-O11 -43°; C9-C10-O11-H29 -63°; N1 on C2 equatorial; N5 on C4 equatorial; C10 on C9 equatorial; C12 on C9 axial; hydrogen bond N1-H···O13 2.29 Å	4.13

## C=C[C@@H](C[C@H](C=C)[C@@H]1CO1)c1ccc(F)cc1

conformer	shape	relative energy (kcal/mol)
1	C1-C2-C3-C4 119°; C2-C3-C4-C5 -64°; C3-C4-C5-C6 -63°; C4-C5-C6-C7 118°; C4-C5-C8-C9 145°	0.00
2	C1-C2-C3-C4 117°; C2-C3-C4-C5 -66°; C3-C4-C5-C6 -65°; C4-C5-C6-C7 117°; C4-C5-C8-C9 146°	0.03
3	C1-C2-C3-C4 115°; C2-C3-C4-C5 -179°; C3-C4-C5-C6 -176°; C4-C5-C6-C7 -1°; C4-C5-C8-C9 -100°	0.23
4	C1-C2-C3-C4 117°; C2-C3-C4-C5 -64°; C3-C4-C5-C6 -64°; C4-C5-C6-C7 123°; C4-C5-C8-C9 -90°	0.41
5	C1-C2-C3-C4 115°; C2-C3-C4-C5 -179°; C3-C4-C5-C6 -176°; C4-C5-C6-C7 121°; C4-C5-C8-C9 -98°	0.49

## O=S(=O)(c1cnc2c(n1)CC2)c1ccnnc1C(F)F

conformer	shape	relative energy (kcal/mol)
1	O1-S2-C4-C5 120°; O1-S2-C12-C13 14°; N16-C17-C18-F19 119°	0.00
2	O1-S2-C4-C5 -14°; O1-S2-C12-C13 141°; N16-C17-C18-F19 -106°	0.03
3	O1-S2-C4-C5 -9°; O1-S2-C12-C13 116°; N16-C17-C18-F19 -139°	0.12